# Calculated bond dissociation enthalpy by substituent (gas phase, 298.15 K, machine-learned potential, ±0.5 kcal/mol)

| substituent | molecule | product | bond dissociation enthalpy (kcal/mol) |
| --- | --- | --- | --- |
| 4-methoxyphenyl | COC(=O)CCC(=O)c1ccc(OC)cc1 | [CH2]C(=O)OC + [CH2]C(=O)c1ccc(OC)cc1 | 82.3 |
| methylsulfonyl | COC(=O)CCC(=O)S(C)(=O)=O | [CH2]C(=O)OC + [CH2]C(=O)S(C)(=O)=O | 81.5 |
| H | COC(=O)CCC=O | [CH2]C(=O)OC + [CH2]C=O | 80.4 |
| 4-nitrophenyl | COC(=O)CCC(=O)c1ccc([N+](=O)[O-])cc1 | [CH2]C(=O)OC + [CH2]C(=O)c1ccc([N+](=O)[O-])cc1 | 82.1 |
| hydroxymethyl | COC(=O)CCC(=O)CO | [CH2]C(=O)OC + [CH2]C(=O)CO | 82.1 |
| methyl | COC(=O)CCC(C)=O | [CH2]C(=O)OC + [CH2]C(C)=O | 82.2 |

| substituent | molecule | product | bond dissociation enthalpy (kcal/mol) |
| --- | --- | --- | --- |
| aminomethyl | C=COCCN | [CH]=COCCN + [H] | 114.1 |
| phenoxy | C=COCOc1ccccc1 | [CH]=COCOc1ccccc1 + [H] | 113.3 |
| cyclopropyl | C=COCC1CC1 | [CH]=COCC1CC1 + [H] | 112.8 |
| H | C=COC (methyl vinyl ether) | [CH]=COC + [H] | 112.9 |
| 4-chlorophenyl | C=COCc1ccc(Cl)cc1 | [CH]=COCc1ccc(Cl)cc1 + [H] | 112.7 |
| amino | C=COCN | [CH]=COCN + [H] | 114.0 |
| mercapto | C=COCS | [CH]=COCS + [H] | 112.0 |
| 4-methylphenyl | C=COCc1ccc(C)cc1 | [CH]=COCc1ccc(C)cc1 + [H] | 112.7 |
| 2-thienyl | C=COCc1cccs1 | [CH]=COCc1cccs1 + [H] | 111.9 |
| isopropenyl | C=COCC(=C)C | [CH]=COCC(=C)C + [H] | 113.8 |
| propynyl | C=COCC#CC | [CH]=COCC#CC + [H] | 112.8 |
| silyl | C=COC[SiH3] | [CH]=COC[SiH3] + [H] | 114.3 |
| fluoromethyl | C=COCCF | [CH]=COCCF + [H] | 113.1 |
| propargyl | C#CCCOC=C | [CH]=COCCC#C + [H] | 113.0 |
| methoxymethyl | C=COCCOC | [CH]=COCCOC + [H] | 113.0 |
| 4-methoxyphenyl | C=COCc1ccc(OC)cc1 | [CH]=COCc1ccc(OC)cc1 + [H] | 112.7 |
| acetoxy | C=COCOC(C)=O | [CH]=COCOC(C)=O + [H] | 113.3 |
| nitro | C=COC[N+](=O)[O-] | [CH]=COC[N+](=O)[O-] + [H] | 112.9 |
| methyl | C=COCC | [CH]=COCC + [H] | 114.2 |
| dimethylamino | C=COCN(C)C | [CH]=COCN(C)C + [H] | 112.5 |

| substituent | molecule | product | bond dissociation enthalpy (kcal/mol) |
| --- | --- | --- | --- |
| cyclobutyl | OCC(CCl)C1CCC1 | [CH2]O + ClC[CH]C1CCC1 | 85.3 |
| methyl | CC(CO)CCl | C[CH]CCl + [CH2]O | 84.7 |
| amino | NC(CO)CCl | N[CH]CCl + [CH2]O | 79.4 |
| H | OCCCCl | [CH2]O + [CH2]CCl | 87.0 |
| 4-methoxyphenyl | COc1ccc(C(CO)CCl)cc1 | COc1ccc([CH]CCl)cc1 + [CH2]O | 74.0 |
| bromo | OCC(Br)CCl | [CH2]O + ClC[CH]Br | 87.4 |